Electron affinities of radicals (calculated, isolated molecules, 298.15 K, from a machine-learned potential, ±0.5 kcal/mol):

| radical | anion | electron affinity (kcal/mol) |
| --- | --- | --- |
| CS[C](N)C(=O)OCc1ccccc1 | CS[C-](N)C(=O)OCc1ccccc1 | 35.2 |
| CSCOC(=O)[C](N)Br | CSCOC(=O)[C-](N)Br | 39.2 |
| CSCOC(=O)[C](N)C#N | CSCOC(=O)[C-](N)C#N | 52.2 |
| CSCOC(=O)C([NH])C#N | CSCOC(=O)C([NH-])C#N | 48.6 |
| CSCOC(=O)[C](N)C(=O)O | CSCOC(=O)[C-](N)C(=O)O | 51.1 |
| CSCOC(=O)C(N)C([O])=O | CSCOC(=O)C(N)C(=O)[O-] | 94.5 |
| CSCOC(=O)[C](N)C(F)(F)F | CSCOC(=O)[C-](N)C(F)(F)F | 46.8 |
| CSCOC(=O)C([NH])C(F)(F)F | CSCOC(=O)C([NH-])C(F)(F)F | 47.3 |
| CSCOC(=O)[C](N)C(N)=O | CSCOC(=O)[C-](N)C(N)=O | 38.1 |
| CSCOC(=O)C([NH])C(N)=O | CSCOC(=O)C([NH-])C(N)=O | 48.3 |
| CSCOC(=O)C(N)C([NH])=O | CSCOC(=O)C(N)C([NH-])=O | 79.4 |